Geometry of O=C(N[C@@H]1CCCCOC1)N[C@@H]1CSC[C@H]2NCNC[C@H]21, C14H26N4O2S, calculated (gas phase, Å, at the energy minimum):

47
C14H26N4O2S
C 1.50 2.24 0.80
C 1.16 -3.05 -1.88
H -1.07 -1.77 -2.82
N -2.08 -3.71 -0.27
H -3.18 -3.02 1.35
C -1.85 -3.41 -1.68
O 0.36 -0.27 0.98
H 1.40 1.70 1.74
C 0.90 0.04 -0.07
H 2.16 -3.01 -1.44
O 2.71 4.24 1.54
C 0.24 -2.07 -1.15
H -2.46 -4.65 -0.17
C 0.73 3.87 2.98
H -1.00 -4.29 -3.44
H 2.54 4.99 3.37
H 3.04 3.34 -0.22
H 0.34 4.53 3.76
C -2.08 -1.02 -1.08
C 2.79 3.04 0.80
C 0.25 3.09 0.58
N 1.63 1.20 -0.21
H 1.44 -0.52 -1.96
H 2.80 3.25 3.34
H 0.31 3.56 -0.40
H 0.17 -2.36 -0.11
H -2.80 -3.32 -2.23
N -2.46 -1.40 0.28
H -3.95 -2.71 -0.21
H -1.64 -1.31 0.88
H -1.62 -0.04 -1.05
C 2.25 4.07 2.87
H -1.06 4.25 1.85
C -2.99 -2.73 0.32
H -0.60 2.40 0.56
N 0.85 -0.75 -1.19
H 1.24 -2.78 -2.93
H -1.56 -5.47 -2.26
H 3.60 2.41 1.18
H 1.75 1.53 -1.16
H 0.35 5.13 1.30
C -1.06 -4.51 -2.37
H -3.00 -0.94 -1.67
C -1.17 -2.04 -1.76
S 0.61 -4.75 -1.73
C 0.01 4.17 1.66
H 0.49 2.85 3.30

Rotational constants (GHz): 0.659, 0.124, 0.112